## Enthalpies of isomers of C9H9NO2, calculated (isolated molecules, 298.15 K, ±0.9 kJ/mol)

isomer	relative enthalpy (kJ/mol)
CC(=O)/C=C(\O)c1ccncc1	0.0
CC(=O)/C=C(/O)c1ccncc1	56.9